# Molecules heated until they break, 1.5 ps at each temperature, computed

| SMILES | first breaks at (K) | bonds broken | pieces |
| --- | --- | --- | --- |
| CC(C)(P)C(=O)Pc1ccc2ccccc2c1PC(=O)C(C)(C)P | 1800 | C–C and C–P | C14H16OP3, C3H8P and CO (carbon monoxide) |
| O=[N+]([O-])S(=O)(=O)C(F)(F)NNS | 1800 | C–S, N–N and N–S | CHF2N, H2NS, NO2 and SO2 (sulfur dioxide) |
| PNNS[PH]1=N[PH](SNNP)=NP(SNNP)(SNNP)=N1 | 2500 | N–H, 2 N–N, 2 N–S, P–H and P–S | P3H5N4S3, PH4N2, PH3N2, PH3N, PH2N and HNS |
| CC(C)(C#CC12c3ccc(N=NSSN)cc3C(c3ccc(NNC=O)cc31)c1ccc(C(=O)CC(=O)OCl)cc12)C(F)(F)F | 1800 | C–N and N–S | C30H21ClF3N2O4, H2NS2 and N2 |